Computed bond dissociation enthalpy by substituent (isolated molecules, 298.15 K, from a machine-learned potential, ±2 kJ/mol)

{"substituent": "fluoro", "molecule": "CS(=O)(=O)COCOCF", "product": "[CH2]S(C)(=O)=O + [O]COCF", "bond_dissociation_enthalpy_kj_per_mol": 356.9}
{"substituent": "methoxy", "molecule": "COCOCOCS(C)(=O)=O", "product": "COCOC[O] + [CH2]S(C)(=O)=O", "bond_dissociation_enthalpy_kj_per_mol": 360.8}
{"substituent": "H", "molecule": "COCOCS(C)(=O)=O", "product": "COC[O] + [CH2]S(C)(=O)=O", "bond_dissociation_enthalpy_kj_per_mol": 361.4}
{"substituent": "vinyl", "molecule": "C=CCOCOCS(C)(=O)=O", "product": "C=CCOC[O] + [CH2]S(C)(=O)=O", "bond_dissociation_enthalpy_kj_per_mol": 361.5}
{"substituent": "dihydroxyboryl", "molecule": "CS(=O)(=O)COCOCB(O)O", "product": "[CH2]S(C)(=O)=O + [O]COCB(O)O", "bond_dissociation_enthalpy_kj_per_mol": 361.6}

{"substituent": "methylthio", "molecule": "CSc1cc(C2CC2)n[nH]1", "product": "CSC1=CC(C2CC2)=N[N]1 + [H]", "bond_dissociation_enthalpy_kj_per_mol": 395.3}
{"substituent": "vinyl", "molecule": "C=Cc1cc(C2CC2)n[nH]1", "product": "C=CC1=CC(C2CC2)=N[N]1 + [H]", "bond_dissociation_enthalpy_kj_per_mol": 402.7}
{"substituent": "4-cyanophenyl", "molecule": "N#Cc1ccc(-c2cc(C3CC3)n[nH]2)cc1", "product": "N#Cc1ccc(C2=CC(C3CC3)=N[N]2)cc1 + [H]", "bond_dissociation_enthalpy_kj_per_mol": 403.2}
{"substituent": "methylsulfonyl", "molecule": "CS(=O)(=O)c1cc(C2CC2)n[nH]1", "product": "CS(=O)(=O)C1=CC(C2CC2)=N[N]1 + [H]", "bond_dissociation_enthalpy_kj_per_mol": 431.6}
{"substituent": "methoxycarbonyl", "molecule": "COC(=O)c1cc(C2CC2)n[nH]1", "product": "COC(=O)C1=CC(C2CC2)=N[N]1 + [H]", "bond_dissociation_enthalpy_kj_per_mol": 440.3}

{"substituent": "2-hydroxyethyl", "molecule": "O=C(O)CCC(=O)CCO", "product": "O=[C]O + [CH2]CC(=O)CCO", "bond_dissociation_enthalpy_kj_per_mol": 390.6}
{"substituent": "H", "molecule": "O=CCCC(=O)O", "product": "[CH2]CC=O + O=[C]O", "bond_dissociation_enthalpy_kj_per_mol": 391.6}
{"substituent": "methylthio", "molecule": "CSC(=O)CCC(=O)O", "product": "[CH2]CC(=O)SC + O=[C]O", "bond_dissociation_enthalpy_kj_per_mol": 392.5}
{"substituent": "benzyl", "molecule": "O=C(O)CCC(=O)Cc1ccccc1", "product": "O=[C]O + [CH2]CC(=O)Cc1ccccc1", "bond_dissociation_enthalpy_kj_per_mol": 395.1}
{"substituent": "dimethylamino", "molecule": "CN(C)C(=O)CCC(=O)O", "product": "[CH2]CC(=O)N(C)C + O=[C]O", "bond_dissociation_enthalpy_kj_per_mol": 395.4}